# Computed geometry (isolated molecules, Å, at the energy minimum)

25
C10H10N4O
H -2.586 -0.729 1.829
N 0.357 -1.534 -3.448
C -1.558 -0.618 1.509
C 0.535 -1.163 -2.137
N 2.428 -0.183 0.302
C 1.079 -0.335 0.703
C 0.651 -1.549 1.235
H -2.077 3.789 0.805
H 1.349 -2.369 1.328
O 2.455 -1.057 -3.172
H -0.277 -1.142 -1.436
H -1.016 -2.625 2.040
C -1.124 0.603 0.996
C -2.095 1.747 0.836
C -0.674 -1.685 1.631
H -1.152 3.152 1.982
H 3.780 -0.301 -1.199
C 1.856 -0.868 -1.987
H 0.550 1.689 0.209
C 0.204 0.743 0.600
H -2.939 1.578 1.514
C 2.742 -0.426 -0.907
N 1.447 -1.484 -4.072
H -2.499 1.728 -0.178
N -1.437 3.037 1.018
SMILES: NCc1cccc(/N=C\c2cnno2)c1

17
C6H9NO
H 0.027 1.174 1.315
H 0.639 -2.588 2.088
N 0.964 -1.650 1.905
H 1.128 0.674 -1.388
H -1.605 -0.551 -0.954
C 0.095 -0.981 1.001
H 1.895 -1.712 1.514
H -0.389 -0.998 -2.173
H -1.849 3.651 -1.576
C 0.540 0.452 0.686
C -0.534 -0.671 -1.147
C -0.583 1.828 -1.112
C -1.261 2.794 -1.357
H -0.913 -0.983 1.426
O 0.031 -1.629 -0.279
C 0.204 0.640 -0.811
H 1.610 0.550 0.862
SMILES: C#C[C@@H]1CO[C@@H](N)C1

21
C6H14O
H 0.630 -0.152 -2.130
C -0.321 -0.460 -1.689
H 0.055 -3.572 -2.394
H -1.670 -2.121 -1.856
H 1.131 1.179 -0.016
H 1.066 0.086 2.220
H 0.751 2.150 3.598
C -0.723 -1.786 -2.293
H 0.544 -1.252 0.108
H 1.624 2.531 2.116
H -0.086 2.925 2.255
H -0.563 1.594 0.132
H -0.634 0.476 2.367
C 0.184 0.847 0.419
H -1.065 0.287 -1.977
C 0.309 0.822 1.935
C -0.197 -0.502 -0.173
C 0.670 2.182 2.513
H -0.864 -1.679 -3.372
O 0.309 -2.728 -2.019
H -1.150 -0.828 0.256
SMILES: CCCCCCO

21
C10H9NO
C 0.129 -0.266 1.126
H -0.974 0.830 -2.429
O -2.461 1.953 2.036
N 3.025 -1.475 -0.835
C -1.998 0.611 2.104
H -1.467 0.424 3.041
C -0.668 0.520 -1.439
H -2.844 -0.083 2.050
C -1.075 0.364 0.949
H 3.316 -1.337 -2.879
H 2.538 -1.505 1.151
H 0.452 -0.563 2.117
H -3.133 2.072 2.709
C 0.574 -0.145 -1.276
C 2.216 -1.199 0.161
H -2.411 1.277 -0.475
C 2.630 -1.094 -2.079
C 1.452 -0.444 -2.342
H 1.195 -0.165 -3.355
C -1.468 0.762 -0.355
C 0.970 -0.538 0.020
SMILES: OCc1ccc2ccncc2c1

28
C9H14O3SSi
H -0.662 -3.674 2.462
H 0.999 0.653 -3.093
C 0.773 3.361 -3.044
H -2.450 -1.046 2.085
O -0.304 -2.692 -0.141
H 1.134 -0.899 -1.193
C -1.534 -3.838 1.834
C -1.549 -1.068 1.475
C 0.998 0.635 0.310
C 0.963 1.040 -2.083
O -2.796 -2.689 -0.144
H -1.612 -0.303 0.693
H -1.465 -4.795 1.323
H 0.822 2.417 1.513
C 1.047 0.163 -1.008
H 0.381 2.869 -3.932
Si 1.095 -0.508 1.760
C 0.774 2.890 -0.570
H 1.661 0.192 2.927
S -1.554 -2.613 0.566
O -0.424 -0.952 2.280
C 0.859 2.016 0.507
H 0.667 3.952 -0.394
C 0.829 2.414 -1.880
H 1.770 3.733 -3.284
H -2.456 -3.775 2.405
H 1.891 -1.705 1.448
H 0.145 4.222 -2.821
SMILES: Cc1ccc([SiH2]OCS(C)(=O)=O)cc1

31
C10H15BN2O2S
H -0.768 4.410 -0.881
H -1.864 -0.812 1.317
H 0.952 -3.183 2.110
C 0.015 -0.487 -0.596
H 2.197 -0.816 -2.670
H -3.195 0.956 2.426
H 0.081 2.176 -1.054
H -0.469 -2.396 2.211
C -2.466 1.222 1.674
C -0.627 1.908 -0.279
N -1.140 4.252 0.040
N 0.526 -2.303 2.369
C 0.807 -1.374 0.050
O 1.205 -3.152 -1.833
H 0.534 -2.623 -2.287
H 2.801 -4.024 -0.324
C -2.291 2.554 1.332
H -1.920 4.858 0.230
S -0.189 -0.489 -2.378
H -2.871 3.324 1.824
C -1.365 2.910 0.348
C 1.478 -0.044 -2.927
C -0.783 0.570 0.079
H 1.426 0.055 -4.009
O 2.449 -3.260 0.139
C -1.717 0.226 1.057
H 2.153 -1.230 1.691
C 1.073 -1.230 1.539
H 0.692 -0.281 1.908
B 1.500 -2.627 -0.615
H 1.774 0.908 -2.492
SMILES: CS/C(=C(/CN)B(O)O)c1cccc(N)c1